Computed electron affinities of radicals (isolated molecules, 298.15 K, ±0.03 eV)

{"radical": "C#CC1[C](S(=O)(=O)NC(=O)c2nncs2)C1P(C)C", "anion": "C#CC1[C-](S(=O)(=O)NC(=O)c2nncs2)C1P(C)C", "electron_affinity_ev": 2.857}
{"radical": "[C]#CC1C(P(C)C)C1S(=O)(=O)NC(=O)c1nncs1", "anion": "[C-]#CC1C(P(C)C)C1S(=O)(=O)NC(=O)c1nncs1", "electron_affinity_ev": 3.848}
{"radical": "C#CC1C(P(C)C)C1S(=O)(=O)[N]C(=O)c1nncs1", "anion": "C#CC1C(P(C)C)C1S(=O)(=O)[N-]C(=O)c1nncs1", "electron_affinity_ev": 4.790}